## Calculated geometry and vibrations (gas phase, Å, at the energy minimum)

### C#CCSSCCF, C5H7FS2

15
C#CCSSCCF C5H7FS2
C 1.2852 -1.8904 1.4716
C 0.0961 -1.6962 1.4436
C -1.3376 -1.4564 1.4024
S -1.7924 0.1812 0.7375
S -1.3141 0.0037 -1.2283
C 0.3976 0.5986 -1.2979
C 0.4522 2.0974 -1.1341
F 1.7767 2.5121 -1.1875
H 2.3330 -2.0593 1.5008
H -1.8416 -2.2144 0.8066
H -1.7589 -1.4724 2.4085
H 0.9871 0.0935 -0.5380
H 0.7619 0.3053 -2.2830
H -0.0907 2.6001 -1.9327
H 0.0455 2.3972 -0.1696

Frequencies (harmonic, cm-1): 34, 60, 91, 106, 170, 203, 258, 277, 319, 395, 467, 524, 650, 657, 703, 745, 784, 875, 967, 1033, 1048, 1089, 1202, 1229, 1251, 1260, 1314, 1416, 1452, 1475, 1522, 2175, 3058, 3065, 3071, 3118, 3123, 3150, 3462
Zero-point energy: 2.963 eV
Entropy at 298.15 K (vibrations below 60 cm^-1 counted as 60): 420.5 J/(mol K)
Rotational constants (GHz): 1.814, 0.898, 0.708

### CN[C@]1(NB(O)O)C[C@H](C(C)=O)S[C@](C)(F)N1, C8H17BFN3O3S

34
CN[C@]1(NB(O)O)C[C@H](C(C)=O)S[C@](C)(F)N1 C8H17BFN3O3S
C 2.2771 0.7095 -0.5601
N 1.0150 0.4664 0.1222
C 0.1879 -0.6146 -0.4048
N 0.9380 -1.7986 -0.7810
B 1.7720 -2.5687 0.0522
O 1.8678 -2.2050 1.3823
O 2.4310 -3.6347 -0.5101
C -0.5452 -0.1077 -1.6431
C -1.3528 1.1475 -1.3478
C -0.4459 2.3807 -1.2018
C -0.6471 3.3369 -0.0658
O 0.3479 2.5913 -2.0948
S -2.5915 0.8712 -0.0575
C -1.6877 -0.0914 1.1725
C -2.7019 -0.7993 2.0456
F -1.0073 0.7997 2.0518
N -0.7969 -1.0228 0.5958
H 2.0944 0.9617 -1.6024
H 2.9687 -0.1367 -0.5213
H 2.7516 1.5733 -0.0985
H 1.1689 0.3122 1.1084
H 0.7978 -2.1132 -1.7247
H 2.4811 -2.7271 1.8976
H 2.9506 -4.1594 0.0959
H 0.1837 0.1348 -2.4163
H -1.2017 -0.8988 -2.0045
H -1.9676 1.3649 -2.2255
H -0.5819 2.8139 0.8846
H 0.1007 4.1210 -0.1346
H -1.6462 3.7713 -0.1274
H -2.1691 -1.3373 2.8294
H -3.2831 -1.4985 1.4527
H -3.3604 -0.0703 2.5122
H -0.3480 -1.5723 1.3189

Frequencies (harmonic, cm-1): 51, 57, 80, 93, 110, 128, 138, 167, 178, 186, 225, 235, 248, 258, 267, 271, 295, 324, 335, 376, 382, 403, 414, 449, 457, 468, 469, 495, 516, 546, 578, 630, 643, 654, 694, 712, 733, 782, 811, 825, 835, 880, 958, 961, 983, 1010, 1026, 1036, 1056, 1091, 1099, 1117, 1137, 1159, 1160, 1200, 1210, 1242, 1262, 1264, 1289, 1309, 1351, 1370, 1397, 1413, 1416, 1459, 1464, 1480, 1483, 1486, 1490, 1496, 1504, 1521, 1534, 1564, 1753, 3012, 3045, 3049, 3053, 3064, 3097, 3119, 3131, 3134, 3135, 3165, 3171, 3526, 3560, 3640, 3903, 3914
Zero-point energy: 7.493 eV
Entropy at 298.15 K (vibrations below 60 cm^-1 counted as 60): 570.1 J/(mol K)
Rotational constants (GHz): 0.610, 0.360, 0.282